Calculated acidities (isolated molecules, 298.15 K, machine-learned potential, ±0.6 kcal/mol):

CCc1cnc2ccc(C(=O)Nc3cn[nH]c3)cc2c1F

ion formed	atom	deprotonation enthalpy (kcal/mol)
CCc1cnc2ccc(C(=O)[N-]c3cn[nH]c3)cc2c1F	N	337.4
CCc1cnc2ccc(C(=O)Nc3cn[n-]c3)cc2c1F	N	347.4

C=CC(OC(C)=O)S(C)=O

ion formed	atom	deprotonation enthalpy (kcal/mol)
C=CC(OC([CH2-])=O)S(C)=O	C	354.6
C=C[C-](OC(C)=O)S(C)=O	C	357.3
C=CC(OC(C)=O)S([CH2-])=O	C	366.0